Enthalpies of isomers (computed, isolated molecules, 298.15 K)

C11H15NO4S (±3 kJ/mol)

{"isomer": "CC(C)c1cccc(S(=O)(=O)NCC(=O)O)c1", "enthalpy_above_the_lowest_of_these_kj_per_mol": 4.1}
{"isomer": "CC(C)(C)c1cc([N+](=O)[O-])ccc1S(C)(=O)=O", "enthalpy_above_the_lowest_of_these_kj_per_mol": 353.5}
{"isomer": "CCCCc1ccc([N+](=O)[O-])c(S(C)(=O)=O)c1", "enthalpy_above_the_lowest_of_these_kj_per_mol": 344.0}
{"isomer": "CCc1cccc(S(=O)(=O)NCOC(C)=O)c1", "enthalpy_above_the_lowest_of_these_kj_per_mol": 14.3}
{"isomer": "CCCNS(=O)(=O)c1cccc(C(=O)OC)c1", "enthalpy_above_the_lowest_of_these_kj_per_mol": 48.3}
{"isomer": "C=Cc1coc(S(C)(=O)=O)c1C(C)(C)/C=N\\O", "enthalpy_above_the_lowest_of_these_kj_per_mol": 374.9}
{"isomer": "COC(=O)c1c(C(C)C)cccc1S(N)(=O)=O", "enthalpy_above_the_lowest_of_these_kj_per_mol": 25.0}
{"isomer": "CC(C)CNS(=O)(=O)c1cccc(C(=O)O)c1", "enthalpy_above_the_lowest_of_these_kj_per_mol": 0.0}
{"isomer": "COC(=O)c1sc(OC)nc1OC[C@H]1C[C@@H]1C", "enthalpy_above_the_lowest_of_these_kj_per_mol": 179.6}
{"isomer": "CC(=O)Oc1cccc(N(C)C)c1S(C)(=O)=O", "enthalpy_above_the_lowest_of_these_kj_per_mol": 113.8}
{"isomer": "CCc1cccc(S(=O)(=O)NCC(=O)OC)c1", "enthalpy_above_the_lowest_of_these_kj_per_mol": 46.7}
{"isomer": "C[C@H](OC1CCC1)[C@](O)(C(=O)O)c1cscn1", "enthalpy_above_the_lowest_of_these_kj_per_mol": 99.8}

C16H27N5O (±1.3 kJ/mol)

{"isomer": "NC[C@H]1c2onnc2CCCCN1CC[C@H]1CC[C@@H]2C[C@@H]2N1", "enthalpy_above_the_lowest_of_these_kj_per_mol": 0.0}
{"isomer": "NC[C@H]1c2onnc2CCCCN1CC[C@H]1CC[C@H]2C[C@H]2N1", "enthalpy_above_the_lowest_of_these_kj_per_mol": 3.4}

C4H9NS (±0.7 kJ/mol)

{"isomer": "N[C@H]1CC[C@H]1S", "enthalpy_above_the_lowest_of_these_kj_per_mol": 3.5}
{"isomer": "N[C@H]1CC[C@@H]1S", "enthalpy_above_the_lowest_of_these_kj_per_mol": 0.0}

C5H8OSi (±1.4 kJ/mol)

{"isomer": "Cc1ccc([SiH3])o1", "enthalpy_above_the_lowest_of_these_kj_per_mol": 0.0}
{"isomer": "[SiH3]Cc1ccco1", "enthalpy_above_the_lowest_of_these_kj_per_mol": 13.2}

C11H16N2O7S3 (±4 kJ/mol)

{"isomer": "COC(=O)[C@]1(S(C)(=O)=O)CO[C@H](NN)c2sc(S(C)(=O)=O)cc21", "enthalpy_above_the_lowest_of_these_kj_per_mol": 0.0}
{"isomer": "CS(=O)(=O)[C@]1(CCO)SC[C@H]([N+](=O)[O-])[C@H]1S(=O)(=O)c1ccc[nH]1", "enthalpy_above_the_lowest_of_these_kj_per_mol": 171.7}

C14H25BN2O4 (±1.3 kJ/mol)

{"isomer": "C#C[C@]12CC[C@H](B(O)O)[C@@H]1N(C)CC[C@H](N)[C@]2(C)C(O)O", "enthalpy_above_the_lowest_of_these_kj_per_mol": 0.0}
{"isomer": "C#C[C@]12CC[C@H](B(O)O)[C@H]1N(C)CC[C@H](N)[C@@]2(C)C(O)O", "enthalpy_above_the_lowest_of_these_kj_per_mol": 14.1}
{"isomer": "C#C[C@]12CC[C@@H](B(O)O)[C@H]1N(C)CC[C@@H](N)[C@]2(C)C(O)O", "enthalpy_above_the_lowest_of_these_kj_per_mol": 8.9}
{"isomer": "C#C[C@]12CC[C@@H](B(O)O)[C@H]1N(C)CC[C@H](N)[C@]2(C)C(O)O", "enthalpy_above_the_lowest_of_these_kj_per_mol": 37.8}

C12H10N2O2S (±3 kJ/mol)

{"isomer": "O=C(O)c1cccc(SCc2ccncn2)c1", "enthalpy_above_the_lowest_of_these_kj_per_mol": 0.0}
{"isomer": "CC(=O)Sc1cnc2cc(N)cc(C=O)c2c1", "enthalpy_above_the_lowest_of_these_kj_per_mol": 19.9}
{"isomer": "O=C(Cc1ccncc1)O/N=C\\c1cccs1", "enthalpy_above_the_lowest_of_these_kj_per_mol": 208.1}
{"isomer": "NS(=O)(=O)c1ccc2c(ccc3cc[nH]c32)c1", "enthalpy_above_the_lowest_of_these_kj_per_mol": 1.7}
{"isomer": "CS(=O)(=O)c1ccc(-c2ccc(C#N)cc2)[nH]1", "enthalpy_above_the_lowest_of_these_kj_per_mol": 94.9}
{"isomer": "O=C(O[C@H]1CCc2nsnc21)c1ccccc1", "enthalpy_above_the_lowest_of_these_kj_per_mol": 34.7}
{"isomer": "C=Cc1nc2c(C(=O)N[C@H]3CO3)cccc2s1", "enthalpy_above_the_lowest_of_these_kj_per_mol": 117.1}
{"isomer": "CSc1cccnc1-c1ccc([N+](=O)[O-])cc1", "enthalpy_above_the_lowest_of_these_kj_per_mol": 306.7}

C10H12ClNO2 (±1 kJ/mol)

{"isomer": "COc1ccc(/C(CCCl)=N\\O)cc1", "enthalpy_above_the_lowest_of_these_kj_per_mol": 8.4}
{"isomer": "COc1ccc(/C(CCCl)=N/O)cc1", "enthalpy_above_the_lowest_of_these_kj_per_mol": 0.0}